## Computed geometry and vibrations of CC(=O)CC1=C[C@H](Br)C1, C7H9BrO (isolated molecules, Å, at the energy minimum)

Frequencies (harmonic, cm-1): 27, 45, 68, 98, 127, 231, 280, 340, 380, 423, 467, 574, 584, 737, 812, 837, 870, 901, 954, 971, 1006, 1019, 1046, 1113, 1179, 1192, 1204, 1211, 1238, 1244, 1333, 1354, 1399, 1448, 1474, 1478, 1487, 1681, 1779, 3022, 3046, 3071, 3071, 3116, 3129, 3138, 3166, 3214
Zero-point energy: 374.3 kJ/mol
Entropy at 298.15 K (vibrations below 60 cm^-1 counted as 60): 426.2 J/(mol K)
Rotational constants (GHz): 4.948, 0.376, 0.367

18
C7H9BrO
H -1.645 -0.483 -0.763
C -0.146 -1.708 0.137
C -0.693 1.885 0.404
C 0.591 2.543 0.802
C -0.557 -0.483 -0.666
O 0.528 -1.622 1.138
C 1.319 1.316 0.186
H 1.901 1.562 -0.700
H -0.200 -3.842 0.182
H -0.397 -3.137 -1.445
H -0.161 -0.613 -1.679
H 1.915 0.730 0.883
C -0.640 -3.031 -0.389
H -1.723 2.191 0.510
H -1.726 -3.071 -0.302
C -0.080 0.795 -0.084
Br 0.958 4.250 -0.070
H 0.758 2.720 1.859